Conformers (calculated, gas phase, atoms numbered as in the SMILES, hydrogens last, ±0.4 kJ/mol)

**C[C@H]1CCCC[C@H]1CCO**

conformer	shape	energy above the lowest (kJ/mol)
1	C6-C7-C8-C9 -55°; C7-C8-C9-O10 -56°; C8-C9-O10-H28 -178°; C1 on C2 equatorial; C8 on C7 axial	0.00
2	C6-C7-C8-C9 -57°; C7-C8-C9-O10 83°; C8-C9-O10-H28 179°; C1 on C2 equatorial; C8 on C7 axial	3.59
3	C6-C7-C8-C9 -133°; C7-C8-C9-O10 180°; C8-C9-O10-H28 179°; C1 on C2 equatorial; C8 on C7 axial	3.92
4	C6-C7-C8-C9 -135°; C7-C8-C9-O10 65°; C8-C9-O10-H28 -175°; C1 on C2 equatorial; C8 on C7 axial	4.08
5	C6-C7-C8-C9 -133°; C7-C8-C9-O10 178°; C8-C9-O10-H28 61°; C1 on C2 equatorial; C8 on C7 axial	4.17

**ClCCO/C=C/c1ccc(Cl)cc1**

conformer	shape	energy above the lowest (kJ/mol)
1	Cl1-C2-C3-O4 180°; C2-C3-O4-C5 178°; C3-O4-C5-C6 1°; C5-C6-C7-C8 -158°	0.00
2	Cl1-C2-C3-O4 -69°; C2-C3-O4-C5 180°; C3-O4-C5-C6 0°; C5-C6-C7-C8 -23°	2.26
3	Cl1-C2-C3-O4 -176°; C2-C3-O4-C5 83°; C3-O4-C5-C6 -2°; C5-C6-C7-C8 -24°	3.63
4	Cl1-C2-C3-O4 -64°; C2-C3-O4-C5 -75°; C3-O4-C5-C6 -5°; C5-C6-C7-C8 -24°	7.41
5	Cl1-C2-C3-O4 -179°; C2-C3-O4-C5 -174°; C3-O4-C5-C6 -162°; C5-C6-C7-C8 21°	7.60